## Conformers (computed, gas phase, atoms numbered as in the SMILES, hydrogens last, ±0.4 kJ/mol)

### CC(=O)CCC[C@@H](Cl)CC#N

conformer  shape                                                                                       ΔE (kJ/mol)
1          C1-C2-C4-C5 -177°; C2-C4-C5-C6 85°; C4-C5-C6-C7 -73°; C5-C6-C7-Cl8 175°; C6-C7-C9-C10 -51°  0.0
2          C1-C2-C4-C5 89°; C2-C4-C5-C6 56°; C4-C5-C6-C7 53°; C5-C6-C7-Cl8 59°; C6-C7-C9-C10 -56°      0.3
3          C1-C2-C4-C5 164°; C2-C4-C5-C6 -93°; C4-C5-C6-C7 71°; C5-C6-C7-Cl8 -73°; C6-C7-C9-C10 58°    0.7
4          C1-C2-C4-C5 179°; C2-C4-C5-C6 -72°; C4-C5-C6-C7 175°; C5-C6-C7-Cl8 63°; C6-C7-C9-C10 175°   1.8
5          C1-C2-C4-C5 179°; C2-C4-C5-C6 179°; C4-C5-C6-C7 175°; C5-C6-C7-Cl8 -67°; C6-C7-C9-C10 58°   2.1

### N#Cc1ccc([C@@H](N)CCN)cc1

conformer  shape                                                                                              ΔE (kJ/mol)
1          C5-C6-C7-N8 -40°; C6-C7-N8-H17 178°; C6-C7-C9-C10 59°; C7-C9-C10-N11 59°; C9-C10-N11-H23 67°       0.0
2          C5-C6-C7-N8 144°; C6-C7-N8-H17 -169°; C6-C7-C9-C10 -172°; C7-C9-C10-N11 -51°; C9-C10-N11-H23 -65°  0.8
3          C5-C6-C7-N8 133°; C6-C7-N8-H17 -53°; C6-C7-C9-C10 57°; C7-C9-C10-N11 57°; C9-C10-N11-H23 64°       3.3
4          C5-C6-C7-N8 137°; C6-C7-N8-H17 179°; C6-C7-C9-C10 63°; C7-C9-C10-N11 178°; C9-C10-N11-H23 -56°     5.7
5          C5-C6-C7-N8 144°; C6-C7-N8-H17 -176°; C6-C7-C9-C10 175°; C7-C9-C10-N11 -176°; C9-C10-N11-H23 57°   6.4